Bonds broken and formed (calculated, gas phase, 298.15 K, bond dissociation enthalpies in kJ/mol, machine-learned potential, ±2 kJ/mol)

C=CCOC(C=C)c1cccs1 + methane, C -> 1-butene, C=CCC + C=CC(O)c1cccs1; broken C-O in C=CCOC(C=C)c1cccs1 305.9, C-H in methane, C 438.0; formed C-C in 1-butene, C=CCC 313.6, O-H in C=CC(O)c1cccs1 448.8; ΔH 743.9 - 762.4 = -18.5 kJ/mol

NCC1CC([N+](=O)[O-])C(=O)O1 + methane, C -> CCC1CC([N+](=O)[O-])C(=O)O1 + ammonia, N; broken C-N in NCC1CC([N+](=O)[O-])C(=O)O1 373.9, C-H in methane, C 438.0; formed C-C in CCC1CC([N+](=O)[O-])C(=O)O1 384.4, N-H in ammonia, N 448.6; ΔH 811.9 - 833.0 = -21.1 kJ/mol

CC(=O)NC1CCCC(S)C1 + hydrogen peroxide, OO -> CC(=O)NC1CC(S)CCC1O + water, O; broken C-H in CC(=O)NC1CCCC(S)C1 417.1, O-O in hydrogen peroxide, OO 209.5; formed C-O in CC(=O)NC1CC(S)CCC1O 406.9, H-O in water, O 496.4; ΔH 626.6 - 903.3 = -276.7 kJ/mol

CC(=O)OC=NC(=O)CF + ammonia, N -> NC(=O)CF + CC(=O)OC=N; broken C-N in CC(=O)OC=NC(=O)CF 346.5, N-H in ammonia, N 448.6; formed C-N in NC(=O)CF 427.4, N-H in CC(=O)OC=N 410.0; ΔH 795.1 - 837.4 = -42.3 kJ/mol